Electron affinities of radicals (computed, isolated molecules, 298.15 K, ±0.5 kcal/mol)

radical            anion               electron affinity (kcal/mol)
[C]#CCCCC(=O)OC    [C-]#CCCCC(=O)OC    69.3
C#CCC[CH]C(=O)OC   C#CCC[CH-]C(=O)OC   41.4
CS[C](N)C(=O)NCF   CS[C-](N)C(=O)NCF   35.6
CSC(N)C(=O)[N]CF   CSC(N)C(=O)[N-]CF   77.4
[O]C(=O)C=NO       O=C([O-])C=NO       100.8
[O]N=CC(=O)O       O=C(O)C=N[O-]       62.3
COC(C)C[CH]C(N)=O  COC(C)C[CH-]C(N)=O  37.1
COC(C)CCC([NH])=O  COC(C)CCC([NH-])=O  68.2
CC(CO)CC[S]        CC(CO)CC[S-]        57.1
[NH]C(CF)CCl       [NH-]C(CF)CCl       35.7
CC(C)([NH])CC1CC1  CC(C)([NH-])CC1CC1  21.7
[O]C(=O)OCCCO      O=C([O-])OCCCO      94.4
[O]CCCOC(=O)O      O=C(O)OCCC[O-]      48.3
CC(C)C1CCN([S])C1  CC(C)C1CCN([S-])C1  28.8